**Calculated bond dissociation enthalpy by substituent (isolated molecules, 298.15 K, ±0.4 kcal/mol)**

substituent: molecule, product, bond dissociation enthalpy (kcal/mol)
ethynyl: C#CCC(=N)Br, C#C[CH2] + N=[C]Br, 77.6
phenyl: N=C(Br)Cc1ccccc1, N=[C]Br + [CH2]c1ccccc1, 79.2
carbamoyl: N=C(Br)CC(N)=O, N=[C]Br + [CH2]C(N)=O, 86.6
trifluoromethyl: N=C(Br)CC(F)(F)F, N=[C]Br + [CH2]C(F)(F)F, 89.4
H: CC(=N)Br, [CH3] + N=[C]Br, 92.3